Enthalpies of isomers, computed (gas phase, 298.15 K, ±0.3 kcal/mol):

C8H12O3:

| isomer | relative enthalpy (kcal/mol) |
| --- | --- |
| C=C[C@@H](CCO)O/C=C/C=O | 0.0 |
| C=C[C@@H](CCO)O/C=C\C=O | 1.6 |

C9H14ClFS2:

| isomer | relative enthalpy (kcal/mol) |
| --- | --- |
| CS[C@@H]1[C@@H](C[C@H]2CCCS2)[C@]1(F)Cl | 0.0 |
| CS[C@@H]1[C@@H](C[C@@H]2CCCS2)[C@]1(F)Cl | 0.1 |
| CS[C@@H]1[C@@H](C[C@@H]2CCCS2)[C@@]1(F)Cl | 0.2 |
| CS[C@@H]1[C@H](C[C@@H]2CCCS2)[C@@]1(F)Cl | 0.5 |

C15H22N6O2:

| isomer | relative enthalpy (kcal/mol) |
| --- | --- |
| NCC(=O)[C@@H]1C[C@@H](C#Cn2ccnn2)C[C@H]1COC1NCCN1 | 0.0 |
| NCC(=O)[C@@H]1C[C@H](C#Cn2ccnn2)C[C@@H]1COC1NCCN1 | 0.4 |
| NCC(=O)[C@@H]1C[C@H](C#Cn2ccnn2)C[C@H]1COC1NCCN1 | 1.7 |
| NCC(=O)[C@@H]1C[C@@H](C#Cn2ccnn2)C[C@@H]1COC1NCCN1 | 2.1 |

C8H17F2N3O2S2:

| isomer | relative enthalpy (kcal/mol) |
| --- | --- |
| CS[C@@]1(O[C@@H](C)N)SCC[C@H](NO)N1C(F)F | 0.0 |
| CS[C@@]1(O[C@@H](C)N)SCC[C@@H](NO)N1C(F)F | 0.7 |
| CS[C@@]1(O[C@H](C)N)SCC[C@@H](NO)N1C(F)F | 1.1 |

C12H13NO2:

| isomer | relative enthalpy (kcal/mol) |
| --- | --- |
| CC(=O)C/C=C\c1cccc(C(N)=O)c1 | 0.0 |
| CC(=O)C/C=C/c1cccc(C(N)=O)c1 | 2.0 |

C5H7NO2:

| isomer | relative enthalpy (kcal/mol) |
| --- | --- |
| C[C@@H]1C(=O)N[C@H]1C=O | 0.0 |
| CC#C[C@@H](N)C(=O)O | 14.4 |
| O=C/C=N/C[C@@H]1CO1 | 39.3 |